**Reaction enthalpies from bond strengths, calculated (gas phase, 298.15 K, bond dissociation enthalpies in kJ/mol, from a machine-learned potential, ±3 kJ/mol)**

CSC1CCCC(c2ccccc2)N1 + chlorine (ClCl) -> hydrogen chloride (Cl) + ClCSC1CCCC(c2ccccc2)N1; broken H-C in CSC1CCCC(c2ccccc2)N1 394, Cl-Cl in chlorine (ClCl) 242; formed H-Cl in hydrogen chloride (Cl) 431, C-Cl in ClCSC1CCCC(c2ccccc2)N1 314; ΔH 636 - 745 = -109 kJ/mol